Reaction energies (computed, isolated molecules, 298.15 K, ±0.03 eV)

reaction	heat of reaction (eV)
CC(C)c1ccc(CO)nn1 + chlorine, ClCl → CC(C)(Cl)c1ccc(CO)nn1 + hydrogen chloride, Cl	-1.351
CC(C)c1ccc(CO)nn1 + chlorine, ClCl → CC(C)c1ccc(C(O)Cl)nn1 + hydrogen chloride, Cl	-1.439
CC(C)c1ccc(CO)nn1 + methane, C → ethane, CC + CCc1ccc(CO)nn1	0.174
CC(C)c1ccc(CO)nn1 → CC(C)c1ccc(C=O)nn1 + hydrogen, [H][H]	0.758
CC(C)c1ccc(CO)nn1 + chlorine, ClCl → CC(C)c1cc(Cl)c(CO)nn1 + hydrogen chloride, Cl	-1.257
CC(C)c1ccc(CO)nn1 + nitric acid, O[N+](=O)[O-] → CC(C)c1cc([N+](=O)[O-])c(CO)nn1 + water, O	-1.068
CC(C)c1ccc(CO)nn1 + nitric acid, O[N+](=O)[O-] → CC(C)c1nnc(CO)cc1[N+](=O)[O-] + water, O	-1.011
CC(C)c1ccc(CO)nn1 + chlorine, ClCl → CC(C)c1nnc(CO)cc1Cl + hydrogen chloride, Cl	-1.225
NC(=O)c1cscc1Br + nitric acid, O[N+](=O)[O-] → NC(=O)c1c(Br)csc1[N+](=O)[O-] + water, O	-0.871
NC(=O)c1cscc1Br + water, O → ammonia, N + O=C(O)c1cscc1Br	0.107
NC(=O)c1cscc1Br + chlorine, ClCl → NC(=O)c1c(Br)csc1Cl + hydrogen chloride, Cl	-0.938
NC(=O)c1cscc1Br + chlorine, ClCl → NC(=O)c1csc(Cl)c1Br + hydrogen chloride, Cl	-1.061
NC(=O)c1cscc1Br + methane, C → Cc1cscc1Br + formamide, NC=O	0.272
NC(=O)c1cscc1Br + nitric acid, O[N+](=O)[O-] → NC(=O)c1csc([N+](=O)[O-])c1Br + water, O	-0.921
NC(=O)c1cscc1Br + hydrogen chloride, Cl → NC(=O)c1cscc1Cl + hydrogen bromide, Br	0.045
COc1ccccc1N + chlorine, ClCl → Nc1ccccc1OCCl + hydrogen chloride, Cl	-1.298
COc1ccccc1N + nitric acid, O[N+](=O)[O-] → COc1c(N)cccc1[N+](=O)[O-] + water, O	-1.094
COc1ccccc1N + nitric acid, O[N+](=O)[O-] → COc1cc([N+](=O)[O-])ccc1N + water, O	-1.445
COc1ccccc1N + chlorine, ClCl → COc1ccc(Cl)cc1N + hydrogen chloride, Cl	-1.279
COc1ccccc1N + chlorine, ClCl → COc1cc(Cl)ccc1N + hydrogen chloride, Cl	-1.274
COCC(=O)ON=CP(C)C + methane, C → CCOC + CP(C)C=NOC=O	0.197
COCC(=O)ON=CP(C)C + hydrogen, [H][H] → COCC(=O)ONCP(C)C	-0.798
COCC(=O)ON=CP(C)C + chlorine, ClCl → CP(C)C=NOC(=O)COCCl + hydrogen chloride, Cl	-1.405
COCC(=O)ON=CP(C)C + chlorine, ClCl → COC(Cl)C(=O)ON=CP(C)C + hydrogen chloride, Cl	-1.261
COCC(=O)ON=CP(C)C + methane, C → CC(=O)ON=CP(C)C + dimethyl ether, COC	0.081
CCC(=O)Nc1cccc(Cl)c1 + chlorine, ClCl → CC(Cl)C(=O)Nc1cccc(Cl)c1 + hydrogen chloride, Cl	-1.293
CCC(=O)Nc1cccc(Cl)c1 + methane, C → ethane, CC + CC(=O)Nc1cccc(Cl)c1	0.124
CCC(=O)Nc1cccc(Cl)c1 + water, O → propionic acid, CCC(=O)O + Nc1cccc(Cl)c1	0.040
CCC(=O)Nc1cccc(Cl)c1 + nitric acid, O[N+](=O)[O-] → CCC(=O)Nc1cccc(Cl)c1[N+](=O)[O-] + water, O	-1.028
CCC(=O)Nc1cccc(Cl)c1 + chlorine, ClCl → O=C(CCCl)Nc1cccc(Cl)c1 + hydrogen chloride, Cl	-1.202
CCC(=O)Nc1cccc(Cl)c1 + chlorine, ClCl → CCC(=O)Nc1cc(Cl)ccc1Cl + hydrogen chloride, Cl	-1.292
CCC(=O)Nc1cccc(Cl)c1 + chlorine, ClCl → CCC(=O)Nc1cc(Cl)cc(Cl)c1 + hydrogen chloride, Cl	-1.240
CCC(=O)Nc1cccc(Cl)c1 + nitric acid, O[N+](=O)[O-] → CCC(=O)Nc1cc(Cl)cc([N+](=O)[O-])c1 + water, O	-1.265
Brc1cncnn1 + nitric acid, O[N+](=O)[O-] → O=[N+]([O-])c1ncnnc1Br + water, O	-0.856
Brc1cncnn1 + hydrogen chloride, Cl → Clc1cncnn1 + hydrogen bromide, Br	0.029
Brc1cncnn1 + nitric acid, O[N+](=O)[O-] → O=[N+]([O-])c1ncc(Br)nn1 + water, O	-0.857
Brc1cncnn1 + chlorine, ClCl → Clc1ncc(Br)nn1 + hydrogen chloride, Cl	-1.190
Brc1cncnn1 + chlorine, ClCl → Clc1ncnnc1Br + hydrogen chloride, Cl	-1.229
FC1(S)COCO1 + chlorine, ClCl → FC1(S)OCOC1Cl + hydrogen chloride, Cl	-1.321
FC1(S)COCO1 + chlorine, ClCl → FC1(S)COC(Cl)O1 + hydrogen chloride, Cl	-1.474
2-methoxymethylthiophene, COCc1cccs1 + nitric acid, O[N+](=O)[O-] → COCc1sccc1[N+](=O)[O-] + water, O	-1.188
2-methoxymethylthiophene, COCc1cccs1 + chlorine, ClCl → COC(Cl)c1cccs1 + hydrogen chloride, Cl	-1.397
2-methoxymethylthiophene, COCc1cccs1 + chlorine, ClCl → COCc1ccc(Cl)s1 + hydrogen chloride, Cl	-1.105
2-methoxymethylthiophene, COCc1cccs1 + chlorine, ClCl → COCc1sccc1Cl + hydrogen chloride, Cl	-1.225
2-methoxymethylthiophene, COCc1cccs1 + nitric acid, O[N+](=O)[O-] → COCc1cc([N+](=O)[O-])cs1 + water, O	-1.264
2-methoxymethylthiophene, COCc1cccs1 + methane, C → dimethyl ether, COC + 2-methylthiophene, Cc1cccs1	0.193
2-methoxymethylthiophene, COCc1cccs1 + chlorine, ClCl → ClCOCc1cccs1 + hydrogen chloride, Cl	-1.431
CC(C)CNC(=O)OCC(C)(C)C + chlorine, ClCl → CC(C)CNC(=O)OCC(C)(C)CCl + hydrogen chloride, Cl	-1.234
CC(C)CNC(=O)OCC(C)(C)C + water, O → CC(C)(C)COC(=O)O + CC(C)CN	0.408
CC(C)CNC(=O)OCC(C)(C)C + water, O → CC(C)(C)CO + CC(C)CNC(=O)O	0.182
CC(C)CNC(=O)OCC(C)(C)C + methane, C → ethane, CC + CCCNC(=O)OCC(C)(C)C	0.205
CC(C)CNC(=O)OCC(C)(C)C + methane, C → isobutane, CC(C)C + CCOC(=O)NCC(C)C	0.229
CC(C)CNC(=O)OCC(C)(C)C + chlorine, ClCl → CC(C)C(Cl)NC(=O)OCC(C)(C)C + hydrogen chloride, Cl	-1.368
CN(CC=O)C(=O)CC=O + methylamine, CN → CN=CCC(=O)N(C)CC=O + water, O	-0.270
CN(CC=O)C(=O)CC=O + chlorine, ClCl → CN(CC=O)C(=O)C(Cl)C=O + hydrogen chloride, Cl	-1.062
CN(CC=O)C(=O)CC=O + hydrogen cyanide, C#N → CN(CC=O)C(=O)CC(O)C#N	-0.731
CN(CC=O)C(=O)CC=O + hydrogen, [H][H] → CN(CCO)C(=O)CC=O	-0.848
CN(CC=O)C(=O)CC=O + methanol, CO → COC(O)CN(C)C(=O)CC=O	-0.648
CN(CC=O)C(=O)CC=O + hydroxylamine, NO → CN(CC=O)C(=O)CC=NO + water, O	-0.581
CN(CC=O)C(=O)CC=O + water, O → CN(CC(O)O)C(=O)CC=O	-0.460
CN(CC=O)C(=O)CC=O + hydrogen peroxide, OO → CN(CC(=O)O)C(=O)CC=O + water, O	-3.839
N#Cc1ccc(COC=CB(O)O)cc1 + hydrogen bromide, Br → N#Cc1ccc(COCC(Br)B(O)O)cc1	-0.395
N#Cc1ccc(COC=CB(O)O)cc1 + nitric acid, O[N+](=O)[O-] → N#Cc1ccc(COC=CB(O)O)cc1[N+](=O)[O-] + water, O	-0.990
N#Cc1ccc(COC=CB(O)O)cc1 + water, O → N#Cc1ccc(COCC(O)B(O)O)cc1	-0.055
N#Cc1ccc(COC=CB(O)O)cc1 + hydrogen chloride, Cl → N#Cc1ccc(COCC(Cl)B(O)O)cc1	-0.323
N#Cc1ccc(COC=CB(O)O)cc1 + methane, C → COC=CB(O)O + Cc1ccc(C#N)cc1	0.145
N#Cc1ccc(COC=CB(O)O)cc1 + bromine, BrBr → N#Cc1ccc(COC(Br)C(Br)B(O)O)cc1	-1.120
N#Cc1ccc(COC=CB(O)O)cc1 + chlorine, ClCl → N#Cc1ccc(COC=CB(O)O)cc1Cl + hydrogen chloride, Cl	-1.173
N#Cc1ccc(COC=CB(O)O)cc1 + water, O → N#Cc1ccc(COC(O)CB(O)O)cc1	-0.552
CC(C)c1ccc(Br)o1 + nitric acid, O[N+](=O)[O-] → CC(C)c1cc([N+](=O)[O-])c(Br)o1 + water, O	-1.104
CC(C)c1ccc(Br)o1 + chlorine, ClCl → CC(C)c1cc(Cl)c(Br)o1 + hydrogen chloride, Cl	-1.126
CC(C)c1ccc(Br)o1 + methane, C → ethane, CC + CCc1ccc(Br)o1	0.175
CC(C)c1ccc(Br)o1 + chlorine, ClCl → CC(C)c1oc(Br)cc1Cl + hydrogen chloride, Cl	-1.154
CC(C)c1ccc(Br)o1 + chlorine, ClCl → CC(CCl)c1ccc(Br)o1 + hydrogen chloride, Cl	-1.223
CC(C)c1ccc(Br)o1 + nitric acid, O[N+](=O)[O-] → CC(C)c1oc(Br)cc1[N+](=O)[O-] + water, O	-1.186
CC(C)c1ccc(Br)o1 + chlorine, ClCl → CC(C)(Cl)c1ccc(Br)o1 + hydrogen chloride, Cl	-1.328
CC(C)c1ccc(Br)o1 + hydrogen chloride, Cl → CC(C)c1ccc(Cl)o1 + hydrogen bromide, Br	0.033